**Calculated conformers (gas phase, atoms numbered as in the SMILES, hydrogens last, ±0.004 eV)**

NCSCOC(F)(F)F

conformer: shape, ΔE (eV)
1: H10-N1-C2-S3 61°; N1-C2-S3-C4 80°; C2-S3-C4-O5 -70°; S3-C4-O5-C6 -177°; C4-O5-C6-F7 -60°, 0.000
2: H10-N1-C2-S3 73°; N1-C2-S3-C4 -61°; C2-S3-C4-O5 -67°; S3-C4-O5-C6 147°; C4-O5-C6-F7 177°, 0.003
3: H10-N1-C2-S3 73°; N1-C2-S3-C4 61°; C2-S3-C4-O5 74°; S3-C4-O5-C6 -163°; C4-O5-C6-F7 64°, 0.023
4: H10-N1-C2-S3 63°; N1-C2-S3-C4 -180°; C2-S3-C4-O5 73°; S3-C4-O5-C6 -173°; C4-O5-C6-F7 62°, 0.062
5: H10-N1-C2-S3 179°; N1-C2-S3-C4 51°; C2-S3-C4-O5 -93°; S3-C4-O5-C6 177°; C4-O5-C6-F7 -60°, 0.117

NCSCOc1ccccc1

1: H12-N1-C2-S3 -59°; N1-C2-S3-C4 -76°; C2-S3-C4-O5 64°; S3-C4-O5-C6 74°; C4-O5-C6-C7 0°, 0.000
2: H12-N1-C2-S3 61°; N1-C2-S3-C4 79°; C2-S3-C4-O5 -67°; S3-C4-O5-C6 177°; C4-O5-C6-C7 -176°, 0.053
3: H12-N1-C2-S3 -63°; N1-C2-S3-C4 -175°; C2-S3-C4-O5 -68°; S3-C4-O5-C6 -77°; C4-O5-C6-C7 -179°, 0.084
4: H12-N1-C2-S3 70°; N1-C2-S3-C4 62°; C2-S3-C4-O5 70°; S3-C4-O5-C6 -177°; C4-O5-C6-C7 -4°, 0.105
5: H12-N1-C2-S3 -58°; N1-C2-S3-C4 177°; C2-S3-C4-O5 69°; S3-C4-O5-C6 -177°; C4-O5-C6-C7 176°, 0.130

NCSCS

1: H6-N1-C2-S3 -59°; N1-C2-S3-C4 -83°; C2-S3-C4-S5 75°; S3-C4-S5-H12 -170°, 0.000
2: H6-N1-C2-S3 -62°; N1-C2-S3-C4 178°; C2-S3-C4-S5 -66°; S3-C4-S5-H12 -59°, 0.009
3: H6-N1-C2-S3 170°; N1-C2-S3-C4 -62°; C2-S3-C4-S5 -74°; S3-C4-S5-H12 158°, 0.017
4: H6-N1-C2-S3 60°; N1-C2-S3-C4 70°; C2-S3-C4-S5 -83°; S3-C4-S5-H12 59°, 0.033
5: H6-N1-C2-S3 -65°; N1-C2-S3-C4 -63°; C2-S3-C4-S5 -179°; S3-C4-S5-H12 63°, 0.053

NCSC[N+](=O)[O-]

1: H8-N1-C2-S3 62°; N1-C2-S3-C4 -83°; C2-S3-C4-N5 81°; S3-C4-N5-O6 -85°; hydrogen bond N1-H···O6 2.21 Å, 0.000
2: H8-N1-C2-S3 74°; N1-C2-S3-C4 -51°; C2-S3-C4-N5 -67°; S3-C4-N5-O6 -97°, 0.003
3: H8-N1-C2-S3 -163°; N1-C2-S3-C4 57°; C2-S3-C4-N5 82°; S3-C4-N5-O6 -73°, 0.018
4: H8-N1-C2-S3 57°; N1-C2-S3-C4 -173°; C2-S3-C4-N5 -79°; S3-C4-N5-O6 77°, 0.070

Nc1ccc(CSCC(=O)O)cc1

1: H14-N1-C2-C3 -27°; C4-C5-C6-S7 -106°; C5-C6-S7-C8 61°; C6-S7-C8-C9 72°; S7-C8-C9-O10 -86°, 0.000
2: H14-N1-C2-C3 -26°; C4-C5-C6-S7 -110°; C5-C6-S7-C8 48°; C6-S7-C8-C9 66°; S7-C8-C9-O10 -16°, 0.041
3: H14-N1-C2-C3 -28°; C4-C5-C6-S7 74°; C5-C6-S7-C8 59°; C6-S7-C8-C9 67°; S7-C8-C9-O10 -152°, 0.065

Nc1ccc(CSCCCO)cc1

1: H14-N1-C2-C3 27°; C4-C5-C6-S7 -116°; C5-C6-S7-C8 56°; C6-S7-C8-C9 64°; S7-C8-C9-C10 58°, 0.000
2: H14-N1-C2-C3 -27°; C4-C5-C6-S7 -109°; C5-C6-S7-C8 55°; C6-S7-C8-C9 -89°; S7-C8-C9-C10 -58°, 0.056
3: H14-N1-C2-C3 157°; C4-C5-C6-S7 -64°; C5-C6-S7-C8 -60°; C6-S7-C8-C9 146°; S7-C8-C9-C10 -67°, 0.057
4: H14-N1-C2-C3 27°; C4-C5-C6-S7 -68°; C5-C6-S7-C8 -59°; C6-S7-C8-C9 -178°; S7-C8-C9-C10 52°, 0.069
5: H14-N1-C2-C3 -27°; C4-C5-C6-S7 -115°; C5-C6-S7-C8 56°; C6-S7-C8-C9 70°; S7-C8-C9-C10 67°, 0.082